## Calculated proton affinities (isolated molecules, 298.15 K, machine-learned potential, ±2 kJ/mol)

### CC(=O)Nc1ccc(C(C)C)cc1

| ion formed | atom | proton affinity (kJ/mol) |
| --- | --- | --- |
| CC(=[OH+])Nc1ccc(C(C)C)cc1 | O | 897.4 |

### CC(=O)Nc1ccc(CO)cc1

| ion formed | atom | proton affinity (kJ/mol) |
| --- | --- | --- |
| CC(=[OH+])Nc1ccc(CO)cc1 | O | 906.2 |